# Vibrations, computed (isolated molecules, harmonic)

## O=C(O)C[C@@H]1CC[C@@H](C2CC2)C1=O, C10H14O3

Vibrational wavenumbers, cm⁻¹: 38, 47, 64, 99, 117, 141, 195, 245, 261, 308, 331, 393, 450, 505, 532, 555, 578, 646, 658, 719, 766, 782, 832, 842, 870, 898, 906, 934, 963, 977, 995, 1013, 1052, 1070, 1077, 1122, 1130, 1143, 1161, 1179, 1190, 1200, 1227, 1232, 1253, 1282, 1304, 1308, 1324, 1331, 1349, 1375, 1426, 1439, 1458, 1475, 1497, 1508, 1520, 1798, 1812, 3013, 3022, 3034, 3061, 3064, 3106, 3109, 3118, 3142, 3149, 3154, 3230, 3245, 3772
Zero-point energy: 6.207 eV
Entropy at 298.15 K (vibrations below 60 cm^-1 counted as 60): 466.2 J/(mol K)
Rotational constants (GHz): 1.580, 0.474, 0.438

## O=C(O)C[C@@H]1CC[C@H](C2CC2)C1=O, C10H14O3

Vibrational wavenumbers, cm⁻¹: 43, 50, 74, 87, 109, 154, 202, 248, 272, 288, 334, 396, 443, 501, 533, 584, 618, 642, 658, 715, 769, 792, 828, 837, 849, 897, 906, 936, 948, 974, 1018, 1032, 1049, 1067, 1074, 1091, 1137, 1140, 1152, 1172, 1194, 1200, 1228, 1234, 1263, 1273, 1293, 1313, 1323, 1334, 1347, 1378, 1425, 1427, 1456, 1475, 1496, 1509, 1519, 1796, 1814, 3009, 3042, 3062, 3064, 3068, 3105, 3107, 3120, 3140, 3152, 3179, 3228, 3244, 3770
Zero-point energy: 6.212 eV
Entropy at 298.15 K (vibrations below 60 cm^-1 counted as 60): 464.9 J/(mol K)
Rotational constants (GHz): 1.282, 0.571, 0.506